Calculated positions (Å), relaxed positions (Å), forces (kcal/mol/Å, ±0.2) and work on the way back, half of force times distance (kcal/mol), distorted molecules. Atoms in the order of the SMILES, hydrogens last

## O=[N+]([O-])[C@H](c1ccccc1)c1cccs1

O1: at (1.012, 1.955, -2.434); relaxed (1.001, 1.916, -2.463); force (7.9, -4.5, -35.0); work (0.6)
N2: at (0.696, 1.797, -1.294); relaxed (0.711, 1.801, -1.284); force (-12.7, 17.4, 53.0); work (0.2)
O3: at (0.337, 2.699, -0.530); relaxed (0.357, 2.706, -0.548); force (1.2, -10.0, -8.7); work (0.1)
C4: at (0.760, 0.405, -0.685); relaxed (0.763, 0.388, -0.710); force (11.7, -38.9, -32.5); work (0.8)
C5: at (-0.607, -0.283, -0.773); relaxed (-0.618, -0.213, -0.800); force (-7.0, 96.6, 23.1); work (3.1)
C6: at (-0.760, -1.486, -1.330); relaxed (-0.755, -1.488, -1.341); force (13.5, -44.8, -17.9); work (0.2)
C7: at (-1.980, -2.116, -1.392); relaxed (-2.004, -2.094, -1.404); force (-31.1, 19.5, 3.9); work (0.6)
C8: at (-3.100, -1.425, -0.962); relaxed (-3.126, -1.421, -0.932); force (-51.7, -0.6, 20.3); work (1.0)
C9: at (-3.004, -0.127, -0.386); relaxed (-2.993, -0.144, -0.398); force (41.2, -33.9, -29.5); work (0.7)
C10: at (-1.748, 0.470, -0.346); relaxed (-1.744, 0.462, -0.329); force (-2.6, -32.8, 3.8); work (0.2)
C11: at (1.368, 0.421, 0.675); relaxed (1.369, 0.402, 0.654); force (12.0, 2.1, -14.6); work (0.1)
C12: at (2.718, 0.368, 0.932); relaxed (2.709, 0.335, 0.927); force (11.8, -7.3, -25.5); work (0.1)
C13: at (2.994, 0.422, 2.316); relaxed (2.990, 0.400, 2.316); force (23.1, -3.3, -8.8); work (0.0)
C14: at (1.883, 0.516, 3.068); relaxed (1.852, 0.509, 3.064); force (-20.6, -0.2, -36.7); work (0.4)
S15: at (0.464, 0.532, 2.105); relaxed (0.446, 0.531, 2.096); force (-4.9, 2.2, 10.0); work (0.0)
H16: at (1.440, -0.140, -1.411); relaxed (1.430, -0.131, -1.393); force (-14.1, 14.9, 22.5); work (0.3)
H17: at (0.070, -2.004, -1.758); relaxed (0.117, -2.008, -1.714); force (14.7, -4.1, -0.6); work (0.3)
H18: at (-2.081, -3.081, -1.817); relaxed (-2.101, -3.084, -1.826); force (-0.2, -16.3, -7.4); work (0.1)
H19: at (-4.151, -1.883, -0.989); relaxed (-4.099, -1.888, -0.984); force (41.7, 11.8, -2.5); work (1.0)
H20: at (-3.851, 0.376, -0.031); relaxed (-3.863, 0.385, -0.037); force (-23.3, 12.8, 7.4); work (0.2)
H21: at (-1.680, 1.449, 0.075); relaxed (-1.647, 1.458, 0.077); force (9.5, 10.2, 2.0); work (0.2)
H22: at (3.486, 0.236, 0.123); relaxed (3.461, 0.246, 0.157); force (-20.8, 5.9, 22.7); work (0.7)
H23: at (3.984, 0.356, 2.730); relaxed (3.982, 0.360, 2.739); force (3.2, 1.5, 1.4); work (0.0)
H24: at (1.789, 0.578, 4.087); relaxed (1.765, 0.569, 4.136); force (-2.5, 1.9, 49.3); work (1.2)

Sum of the work: 12.0 kcal/mol. Energy above the relaxed shape: 12.0 kcal/mol

## O/N=C(\CF)C1CC1

O1: at (1.923, -1.116, 1.292); relaxed (2.106, -1.116, 1.235); force (174.5, -10.0, -28.0); work (16.8)
N2: at (1.445, -0.553, 0.121); relaxed (1.445, -0.553, 0.121); force (-37.8, 2.4, 4.6); work (0.0)
C3: at (0.186, -0.510, 0.336); relaxed (0.186, -0.510, 0.336); force (-23.3, 14.8, -28.1); work (0.0)
C4: at (-0.402, -1.035, 1.616); relaxed (-0.402, -1.035, 1.616); force (-2.3, 0.2, -0.2); work (0.0)
F5: at (-1.778, -0.908, 1.605); relaxed (-1.778, -0.908, 1.605); force (-0.4, 0.6, -1.1); work (0.0)
C6: at (-0.696, 0.116, -0.669); relaxed (-0.696, 0.116, -0.669); force (-2.3, -1.1, 1.5); work (0.0)
C7: at (-0.667, 1.623, -0.804); relaxed (-0.667, 1.623, -0.804); force (-1.2, 0.9, 0.3); work (0.0)
C8: at (-0.109, 0.756, -1.891); relaxed (-0.109, 0.756, -1.891); force (-0.2, -0.5, -0.1); work (0.0)
H9: at (3.021, -1.115, 0.949); relaxed (3.021, -1.115, 0.949); force (-106.3, -8.2, 51.8); work (0.0)
H10: at (-0.010, -0.479, 2.467); relaxed (-0.010, -0.479, 2.467); force (-0.7, -0.2, 0.0); work (0.0)
H11: at (-0.152, -2.087, 1.746); relaxed (-0.152, -2.087, 1.746); force (-0.6, 0.4, 0.2); work (0.0)
H12: at (-1.666, -0.345, -0.761); relaxed (-1.666, -0.345, -0.761); force (-0.4, 0.5, -0.6); work (0.0)
H13: at (-1.607, 2.126, -0.971); relaxed (-1.607, 2.126, -0.971); force (0.5, 0.0, -0.1); work (0.0)
H14: at (0.040, 2.148, -0.179); relaxed (0.040, 2.148, -0.179); force (0.0, 0.0, 0.0); work (0.0)
H15: at (-0.675, 0.666, -2.805); relaxed (-0.675, 0.666, -2.805); force (0.3, 0.1, 0.1); work (0.0)
H16: at (0.963, 0.713, -1.996); relaxed (0.963, 0.713, -1.996); force (0.4, 0.0, -0.3); work (0.0)

Sum of the work: 16.8 kcal/mol. Energy above the relaxed shape: 19.6 kcal/mol